Distorted molecules: calculated positions (pm) and forces (nN, ±0.014); atoms in the order of the SMILES, hydrogens last

COCC[C@H](F)Br:

Energy above the relaxed shape: 40 zJ

atom x y z Fx Fy Fz
C1 115.3 164.4 -118.0 3.659 -1.254 -0.529
O2 77.2 35.0 -72.5 0.405 1.683 -0.388
C3 -56.9 39.1 -33.7 -0.272 -2.273 1.723
C4 -88.9 -104.6 15.0 -4.018 2.493 -0.395
C5 -6.8 -151.7 127.8 2.667 2.245 0.469
F6 -37.8 -276.4 158.7 -0.366 -2.331 0.421
Br7 -32.3 -44.0 290.9 -0.082 0.032 -0.298
H8 227.0 155.3 -143.8 -2.816 0.362 0.037
H9 110.6 237.9 -38.1 -0.560 0.211 0.188
H10 55.1 194.3 -204.7 0.356 0.066 0.241
H11 -120.5 65.7 -117.3 -0.402 0.038 -0.404
H12 -74.2 111.8 48.2 0.230 -0.418 -0.484
H13 -77.6 -174.7 -66.3 0.324 -0.300 -0.514
H14 -199.0 -106.6 44.0 2.039 -0.155 -0.349
H15 101.8 -141.0 107.4 -1.164 -0.400 0.281

C=C/C=C(\Oc1ccccc1)C(=O)S:

Energy above the relaxed shape: 948 zJ

atom x y z Fx Fy Fz
C1 -35.6 295.8 -245.8 -1.877 6.337 -9.479
C2 -9.8 231.0 -139.5 10.090 -3.881 0.529
C3 -101.2 184.9 -52.2 -9.764 3.404 2.849
C4 -87.7 122.2 62.0 2.607 -2.757 4.398
O5 41.3 88.8 99.9 0.624 -4.985 -0.542
C6 78.9 -61.9 63.2 -35.477 15.635 -12.858
C7 -15.6 -127.6 -34.9 10.618 -6.286 3.549
C8 39.4 -256.9 -72.0 -4.415 2.712 2.012
C9 153.8 -312.2 -3.7 -4.558 8.967 -1.253
C10 232.3 -232.9 71.3 -7.990 4.281 -3.065
C11 181.3 -98.1 93.7 36.227 -9.720 14.668
C12 -195.5 84.9 164.9 -4.005 2.926 -5.967
O13 -313.8 109.7 137.7 1.958 -0.188 0.684
S14 -149.5 5.7 304.4 6.990 -1.617 1.099
H15 38.7 321.3 -330.1 -1.503 -0.810 2.910
H16 -135.8 340.1 -268.9 1.141 -1.149 0.610
H17 98.5 197.4 -131.7 -2.288 0.411 0.499
H18 -202.5 236.6 -66.1 1.624 -2.077 0.154
H19 -104.4 -99.8 -73.1 -4.270 2.345 -1.489
H20 -29.7 -321.0 -133.3 1.889 0.958 0.722
H21 176.9 -399.4 -35.8 2.962 -9.396 -2.211
H22 309.9 -277.5 108.8 7.470 -2.294 3.922
H23 254.6 -26.7 165.0 -3.455 -2.926 -3.236
H24 -259.8 2.2 362.8 -4.599 0.107 1.496

N#C[C@H](O)/C=C\Cc1ccccc1:

Energy above the relaxed shape: 1262 zJ

atom x y z Fx Fy Fz
N1 128.0 70.3 -303.1 -1.233 -14.047 11.534
C2 118.7 -34.4 -219.9 1.255 16.561 -12.878
C3 105.5 -164.4 -154.0 0.631 7.983 6.205
O4 -24.4 -182.9 -120.1 -4.845 -2.257 1.159
C5 199.8 -158.8 -37.1 -2.446 10.863 4.556
C6 216.3 -57.8 65.9 -2.499 -0.633 -6.288
C7 138.7 82.6 66.8 9.017 0.993 1.034
C8 2.1 66.0 52.7 -11.187 -3.177 8.836
C9 -78.1 -12.2 165.1 -3.143 3.714 -8.999
C10 -228.9 -16.4 154.9 24.233 8.718 -10.652
C11 -281.9 74.8 79.4 -6.266 2.387 -6.042
C12 -213.8 153.1 -12.3 3.493 -3.257 3.801
C13 -74.7 151.3 -20.5 -8.734 -8.750 8.638
H14 154.5 -214.8 -225.6 0.650 -5.913 -4.020
H15 -66.8 -130.3 -42.9 3.312 -1.297 -2.794
H16 236.1 -240.4 0.3 3.908 -8.253 1.926
H17 287.9 -82.9 142.5 -0.174 0.184 0.368
H18 163.2 153.3 -17.4 1.241 -1.557 0.806
H19 167.7 147.0 161.2 -0.920 -2.478 -2.465
H20 -14.2 -78.7 208.6 1.579 -2.982 3.136
H21 -274.7 -54.7 216.0 -13.405 -12.670 17.704
H22 -392.3 58.1 69.0 1.346 1.707 0.028
H23 -267.8 193.7 -84.2 -3.529 3.988 -4.660
H24 -28.1 205.9 -75.8 7.714 10.173 -10.930

N#CC[C@H](Cl)CB(O)O:

Energy above the relaxed shape: 36 zJ

atom x y z Fx Fy Fz
N1 -149.1 -194.3 -195.4 -0.245 -0.231 -0.829
C2 -132.1 -165.3 -85.3 0.251 0.032 0.047
C3 -101.6 -126.0 50.2 -1.318 -0.336 2.364
C4 -103.0 24.0 72.2 1.821 1.446 -2.052
Cl5 -269.4 90.8 54.7 0.624 -0.333 0.046
C6 -4.0 96.3 -26.5 -4.050 1.318 0.761
B7 141.9 59.0 -13.4 4.726 0.379 -0.107
O8 185.0 -4.1 99.2 0.610 -0.664 0.337
O9 243.1 96.6 -103.5 -2.579 0.020 0.130
H10 -3.9 -164.5 80.5 -0.161 0.047 -0.233
H11 -177.6 -167.8 119.9 0.768 -0.073 -0.867
H12 -70.3 45.3 172.6 -0.208 -0.047 0.583
H13 -38.7 78.7 -127.8 -0.272 0.023 -0.411
H14 -15.2 206.8 -10.1 0.263 -1.350 -0.205
H15 280.8 -20.1 101.9 -0.924 0.305 -0.255
H16 204.2 143.4 -179.4 0.691 -0.535 0.692

CN(C)[C@H]1CC=CCC1:

Energy above the relaxed shape: 96 zJ

atom x y z Fx Fy Fz
C1 51.6 -141.3 -205.1 -15.927 -2.284 -1.511
N2 -30.5 -28.0 -149.1 2.131 -0.177 0.145
C3 -172.7 -42.5 -176.4 0.669 -0.666 -0.276
C4 -3.8 -15.3 -5.5 -0.157 0.113 -0.021
C5 146.6 -7.2 20.8 -0.059 0.007 0.001
C6 179.4 37.6 160.3 0.057 -0.015 -0.024
C7 90.0 89.4 244.5 -0.068 0.005 0.016
C8 -52.8 112.6 205.3 0.029 0.091 0.009
C9 -70.9 108.1 54.0 0.031 0.012 0.040
H10 12.0 -236.9 -155.0 1.652 1.369 -0.626
H11 146.4 -130.1 -200.5 9.940 1.439 0.603
H12 11.5 -152.2 -310.8 1.630 0.217 1.594
H13 -226.9 48.2 -151.6 0.118 0.015 0.015
H14 -217.5 -126.4 -120.8 -0.039 -0.045 0.010
H15 -186.5 -61.1 -282.7 -0.018 -0.025 -0.052
H16 -43.2 -104.4 47.2 0.014 -0.001 0.004
H17 193.3 -104.4 4.5 0.005 0.007 0.024
H18 190.8 61.3 -52.3 0.007 0.014 0.010
H19 281.9 24.8 192.8 0.010 0.003 0.011
H20 120.4 116.5 344.9 0.006 -0.003 -0.006
H21 -86.4 209.2 243.6 0.011 -0.031 -0.004
H22 -116.6 37.5 252.8 -0.024 -0.025 0.022
H23 -177.2 109.9 31.2 -0.015 0.001 0.001
H24 -26.0 196.6 8.2 -0.004 -0.022 0.015

C[Si](C)(C)[C@H](O)CO:

Energy above the relaxed shape: 238 zJ

atom x y z Fx Fy Fz
C1 -49.8 64.6 -202.6 -8.437 4.633 4.410
Si2 0.7 -42.4 -70.3 1.975 -2.235 1.123
C3 144.4 -130.3 -149.6 0.417 -0.687 0.734
C4 -126.8 -165.3 -11.7 -0.200 0.249 -0.170
C5 68.1 53.3 78.6 -0.044 0.269 -0.037
O6 130.6 -42.6 164.6 -0.088 -0.032 -0.127
C7 -35.2 131.8 155.6 0.022 -0.017 0.059
O8 33.1 194.4 264.3 0.002 0.006 0.017
H9 -4.4 156.5 -218.9 2.348 1.994 -1.286
H10 -108.7 28.8 -280.5 -0.456 -1.423 -2.896
H11 -163.0 129.1 -146.6 4.415 -2.752 -1.673
H12 191.6 -197.6 -78.0 0.222 -0.145 -0.127
H13 220.0 -59.3 -183.5 -0.066 0.051 0.023
H14 112.5 -189.0 -235.9 -0.067 0.035 0.025
H15 -162.9 -226.2 -94.6 -0.003 -0.022 0.003
H16 -213.1 -115.8 33.1 -0.041 -0.018 0.005
H17 -83.6 -231.8 63.1 0.079 0.088 -0.045
H18 143.5 125.1 43.0 -0.022 -0.036 0.007
H19 154.6 5.0 244.7 -0.024 0.022 -0.012
H20 -112.5 64.5 193.6 -0.005 0.007 -0.002
H21 -81.4 206.9 91.0 -0.027 0.014 -0.020
H22 -31.4 225.6 327.9 -0.001 -0.004 -0.013